Bond dissociation enthalpies, computed (isolated molecules, 298.15 K, ±1.9 kJ/mol)

N#CC=C[SiH3]

bond: radicals formed | bond dissociation enthalpy (kJ/mol)
Si-H: N#CC=C[SiH2] + hydrogen atom ([H]) | 376
C-Si: [CH]=CC#N + [SiH3] | 414
C-H: N#C[C]=C[SiH3] + hydrogen atom ([H]) | 433
C-H: N#CC=[C][SiH3] + hydrogen atom ([H]) | 441
C-C: [C]#N + [CH]=C[SiH3] | 537

C=Cc1ccc(N)cn1

N-H: C=Cc1ccc([NH])cn1 + hydrogen atom ([H]) | 372
C-N: C=Cc1cc[c]cn1 + amino radical ([NH2]) | 437
C-H: C=[C]c1ccc(N)cn1 + hydrogen atom ([H]) | 442
C-H: C=Cc1ccc(N)[c]n1 + hydrogen atom ([H]) | 442
C-H: [CH]=Cc1ccc(N)cn1 + hydrogen atom ([H]) | 465
C-H: C=Cc1[c]cc(N)cn1 + hydrogen atom ([H]) | 470
C-H: C=Cc1c[c]c(N)cn1 + hydrogen atom ([H]) | 471
C-C: vinyl radical ([CH]=C) + Nc1cc[c]nc1 | 474

O=CCC=CB(O)O

C-C: formyl radical ([CH]=O) + [CH2]C=CB(O)O | 278
C-H: O=C[CH]C=CB(O)O + hydrogen atom ([H]) | 327
C-H: O=[C]CC=CB(O)O + hydrogen atom ([H]) | 372
C-C: [CH2]C=O + [CH]=CB(O)O | 381
C-H: O=CCC=[C]B(O)O + hydrogen atom ([H]) | 435
C-H: O=CC[C]=CB(O)O + hydrogen atom ([H]) | 445
O-H: [O]B(O)C=CCC=O + hydrogen atom ([H]) | 482
C-B: [CH]=CCC=O + O[B]O | 485
B-O: O=CCC=C[B]O + hydroxyl radical ([OH]) | 619

O=C(O)C1CNCN1

C-H: O=C(O)[C]1CNCN1 + hydrogen atom ([H]) | 336
C-C: O=[C]O + [CH]1CNCN1 | 364
C-H: O=C(O)C1[CH]NCN1 + hydrogen atom ([H]) | 389
C-H: O=C(O)C1CN[CH]N1 + hydrogen atom ([H]) | 390
N-H: O=C(O)C1C[N]CN1 + hydrogen atom ([H]) | 390
N-H: O=C(O)C1CNC[N]1 + hydrogen atom ([H]) | 397
C-O: O=[C]C1CNCN1 + hydroxyl radical ([OH]) | 460
O-H: [O]C(=O)C1CNCN1 + hydrogen atom ([H]) | 461